Molecules heated until they break, 1.5 ps at each temperature, calculated

| SMILES | first breaks at (K) | bonds broken | pieces |
| --- | --- | --- | --- |
| CC(C)([SiH2]N([SiH2]C(C)(C)PCl)[SiH2]C(C)(C)PCl)PCl | 3200 | C–H and C–P | C9H25Cl2NP2Si3, PHCl and H |
| O=C(NS)N(O[SiH2]CC1CC1)C1CCCCC1 | 4000 | 2 C–C, C–Si, N–O and 2 Si–H | C7H13N2OS, C4H8 and SiHO |
| O=[N+]([O-])C(F)(F)c1ccc(N(c2ccc(C(F)(F)[N+](=O)[O-])cc2)c2ccc(C(F)(F)[N+](=O)[O-])cc2)cc1 | 2500 | C–N | C21H12F6N3O4 and NO2 |
| C=CBBC12CC(c3csc(C45CC(BBC=C)(C4)C5)c3C34CC(BBC=C)(C3)C4)(C1)C2 | 3200 | B–B, 2 B–C, 5 B–H, C~C, C~S, 6 C–C and C–H | C15H17B3, C7H11B2, C2H5B and CHS |
| OC1CC(O)C1O | 4000 | C–C and C–O | C4H7O2 and HO |
| c1sc(N=NC23CC(C4CC4)(C2)C3)cc1N=NC12CC(C3CC3)(C1)C2 | 3200 | C~S, 3 C–C and 2 C–N | C12H13N2S, C8H11 and N2 |
| Sc1ccc(C#Cc2cc(C#Cc3ccc(S)cc3)c(C#Cc3ccc(S)cc3)s2)cc1 | none up to 4000 | none | C28H16S4 |
| ONC#Cc1ccccc1BNS | 3200 | N–O | C8H8BN2S and HO |

---

| SMILES | first breaks at (K) | bonds broken | pieces |
| --- | --- | --- | --- |
| BC1CC12CC2B | 4000 | B–C, 2 B–H and 4 C–C | C3H4B, C2H3 and BH3 |
| C=C[Si]1(C=O)O[SiH](OC(F)(F)C23CC(N)(C2)C3)O[SiH]([SiH2]C23CC4CC(CC(C4)C2)C3)O1 | 4000 | 8 C–C, C–F, C–H, C–Si, N–H, O–Si, Si–H and Si–Si | C3H7FO4Si3, C5H8, C5H6, C3H4, C2H4N and 2 other small pieces |
| CC(C)(C)CNC(=O)[Si](C(=O)NCC(C)(C)C)(C(=O)NCC(C)(C)C)C(=O)NCC(C)(C)C | 3200 | 2 C–Si | C12H24N2O2Si and 2 C6H12NO |
| O=S(=O)([SiH2]/C=C/SSS)[SiH2]/C=C/SSS | 2500 | O=S and 2 S–Si | C4H10OS6Si2 and SO |
| CC(C)(C)c1ccc2c(c1)C1c3ccccc3C2(C(C)(C)C)c2ccccc21 | 4000 | 3 C~C, 4 C–C and 2 C–H | C19H20, C6H4, CH3, C2H2 and H |
| O=C(/N=N/PS)C12CC(C(=O)/N=N/PS)(C1)C2 | 1800 | C–N and N–P | C7H8N2O2PS, PH2S and N2 |
| FC(F)(PC12CC(PC(F)(F)C3CC3)(C1)C2)C1CC1 | 4000 | 3 C–C, C–P and P–H | C7H10F2P, C4H5F2, C2H2P and H |
| CO[Si]1(SSC(=O)C#CO)O[SiH]([N+](=O)[O-])O[Si](N)(P)O1 | 3200 | N–O, N–Si, O–Si and S–Si | CH8NO5PSi3, C3HO2S2 and NO |
| O=C(C(F)(F)C#CC1CC1)[Si](Cl)(N=N[SiH3])C(F)(F)ONO | 2500 | N–O and 2 N–Si | C8H5ClF4O2Si, H3Si, H2NO and N2 (nitrogen) |
| O=C(O)[PH]1=N[PH2]=N[PH](C(=O)O)=N1 | 2500 | C–P and O–H | CH6N3O2P3 and CO2 (carbon dioxide) |
| CC(C)(C)C(=O)SC(SC(=O)C(C)(C)C)(SC(=O)C(C)(C)C)SC(=O)C(C)(C)C | 3200 | 5 C–C, C–H and 4 C–S | 3 C4H9, C3H6, CH3, CS2, 2 COS (carbonyl sulfide) and 2 CO |
| Brc1ccc(C23CC4CC(C2)CC(c2ccc(Br)cc2)(C4)C3)cc1 | 4000 | Br–C, C~C, 3 C–C and C–H | C16H17Br, C6H4, Br and H |

---

| SMILES | first breaks at (K) | bonds broken | pieces |
| --- | --- | --- | --- |
| N#CC1CCCC(S)C1 | none up to 4000 | none | C7H11NS |
| C=CS/N=N/CC12CC3(N=NC(C)(C)Br)CC(SSC(=O)O)(C1)CC(C14CC(NN[SiH3])(C1)C4)(C2)C3 | 2500 | C–C, 3 C–N and N–S | C17H26N2O2S2Si, C3H6Br, C2H3S and 2 N2 (nitrogen) |
| CC(C)(C)C12C3C4C5C3C1C5(c1ccccc1)C42 | 3200 | 5 C–C | C17H17 and CH3 |
| BN/N=N/OC(O/N=N/NB)(O/N=N/NB)O/N=N/NB | 1800 | B–H, C–O, N–N and N–O | CH6B2N6O3, BH3N3O, BH2N, N2 (nitrogen) and H |